## Torsional profiles, computed (isolated molecules, the rest relaxed at each angle, atoms numbered as in the SMILES, hydrogens last, machine-learned potential, ±0.1 kcal/mol)

### C#CC/C=C/CF

C4-C5-C6-F7 angle (degrees): torsional energy (kcal/mol)
0: 0.3
30: 1.4
60: 2.4
90: 1.0
120: 0.0
150: 0.9
180: 2.3
210: 0.9
240: 0.0
270: 1.0
300: 2.4
330: 1.4

### ClCc1cccc(-c2ccccc2)c1

Cl1-C2-C3-C4 angle (degrees): torsional energy (kcal/mol)
0: 1.3
30: 0.9
60: 0.3
90: 0.0
120: 0.2
150: 0.7
180: 1.1
210: 0.7
240: 0.2
270: 0.0
300: 0.3
330: 0.9

### COc1ccc([C@@H](C)F)cc1

C5-C6-C7-C8 angle (degrees): torsional energy (kcal/mol)
0: 0.9
30: 1.0
60: 0.6
90: 0.1
120: 0.1
150: 0.8
180: 1.0
210: 1.0
240: 0.4
270: 0.1
300: 0.2
330: 0.8

### Cc1ccc(-c2cc(P(C)C)on2)cc1

C4-C5-C6-C7 angle (degrees): torsional energy (kcal/mol)
0: 0.0
30: 0.2
60: 1.9
90: 3.3
120: 1.9
150: 0.3
180: 0.0
210: 0.3
240: 1.9
270: 3.3
300: 1.9
330: 0.2

### C=C(C)c1ccnc(OC)n1

N7-C8-O9-C10 angle (degrees): torsional energy (kcal/mol)
0: 0.1
30: 1.9
60: 5.3
90: 7.2
120: 5.7
150: 2.0
180: 0.0
210: 2.0
240: 5.7
270: 7.2
300: 5.3
330: 1.9